# Bond strengths, calculated (isolated molecules, 298.15 K, some bonds left out, ±0.02 eV)

## CC(=[N+]=[N-])c1ccco1

bond,radicals formed,bond dissociation enthalpy (eV)
C-H,CC(=[N+]=[N-])c1cc[c]o1 + [H],5.224
C-H,CC(=[N+]=[N-])c1[c]cco1 + [H],5.224
C-H,CC(=[N+]=[N-])c1c[c]co1 + [H],5.196
C-C,[CH3] + [N-]=[N+]=[C]c1ccco1,3.420
C-H,[CH2]C(=[N+]=[N-])c1ccco1 + [H],3.243

## CCc1cnc(N(C)C)nc1

bond,radicals formed,bond dissociation enthalpy (eV)
C-H,CCc1[c]nc(N(C)C)nc1 + [H],4.556
C-C,[CH2]C + CN(C)c1nc[c]cn1,4.548
C-N,CCc1cn[c]nc1 + C[N]C,4.434
C-H,[CH2]Cc1cnc(N(C)C)nc1 + [H],4.409
C-H,[CH2]N(C)c1ncc(CC)cn1 + [H],3.948
C-H,C[CH]c1cnc(N(C)C)nc1 + [H],3.788
C-N,CCc1cnc([N]C)nc1 + [CH3],3.543
C-C,[CH3] + [CH2]c1cnc(N(C)C)nc1,3.344

## COC(=O)C1=CCCC1C(N)=O

bond,radicals formed,bond dissociation enthalpy (eV)
C-H,COC(=O)C1=[C]CCC1C(N)=O + [H],4.968
N-H,COC(=O)C1=CCCC1C([NH])=O + [H],4.954
C-C,CO[C]=O + NC(=O)C1[C]=CCC1,4.910
C-N,COC(=O)C1=CCCC1[C]=O + [NH2],4.455
C-O,C[O] + NC(=O)C1CCC=C1[C]=O,4.373
C-H,COC(=O)C1=CC[CH]C1C(N)=O + [H],4.306
C-O,[CH3] + NC(=O)C1CCC=C1C([O])=O,3.874
C-H,COC(=O)C1=CCC[C]1C(N)=O + [H],3.683
C-H,COC(=O)C1=C[CH]CC1C(N)=O + [H],3.524
C-C,COC(=O)C1=CCC[CH]1 + N[C]=O,3.324

## CC=CC

bond,radicals formed,bond dissociation enthalpy (eV)
C-H,C[C]=CC + [H],4.698
C-C,[CH3] + [CH]=CC,4.399
C-H,[CH2]C=CC + [H],3.776

## CC(=O)C1CCCCC1C(F)(F)F

bond,radicals formed,bond dissociation enthalpy (eV)
C-F,CC(=O)C1CCCCC1[C](F)F + [F],5.533
C-C,CC(=O)C1[CH]CCCC1 + F[C](F)F,4.334
C-H,CC(=O)C1[CH]CCCC1C(F)(F)F + [H],4.334
C-H,CC(=O)C1CC[CH]CC1C(F)(F)F + [H],4.321
C-H,CC(=O)C1CCC[CH]C1C(F)(F)F + [H],4.312
C-H,CC(=O)C1C[CH]CCC1C(F)(F)F + [H],4.312
C-H,CC(=O)C1CCCC[C]1C(F)(F)F + [H],4.295
C-H,[CH2]C(=O)C1CCCCC1C(F)(F)F + [H],4.178
C-H,CC(=O)[C]1CCCCC1C(F)(F)F + [H],3.949
C-C,[CH3] + O=[C]C1CCCCC1C(F)(F)F,3.705
C-C,C[C]=O + FC(F)(F)C1[CH]CCCC1,3.554

## CCc1nc([N+](=O)[O-])co1

bond,radicals formed,bond dissociation enthalpy (eV)
C-H,CCc1nc([N+](=O)[O-])[c]o1 + [H],5.355
C-C,[CH2]C + O=[N+]([O-])c1co[c]n1,4.999
C-H,[CH2]Cc1nc([N+](=O)[O-])co1 + [H],4.441
C-H,C[CH]c1nc([N+](=O)[O-])co1 + [H],3.798
C-C,[CH3] + [CH2]c1nc([N+](=O)[O-])co1,3.450
C-N,CCc1n[c]co1 + O=[N+][O-],3.241